# Enthalpies of isomers of C16H14N4O (calculated, isolated molecules, 298.15 K, ±0.013 eV)

isomer	relative enthalpy (eV)
OCCc1ccc(/C=C\c2ccc3ccnnc3n2)nc1	0.241
OCCc1ccc(/C=C/c2ccc3ccnnc3n2)nc1	0.000